Calculated electron affinities of radicals (gas phase, 298.15 K, machine-learned potential, ±0.5 kcal/mol):

radical: anion; electron affinity (kcal/mol)
C#CC1CCC(=O)[C](CC)C1: C#CC1CCC(=O)[C-](CC)C1; 40.1
C#CC1C[CH]C(=O)C(CC)C1: C#CC1C[CH-]C(=O)C(CC)C1; 43.0
[C]#CC1CCC(=O)C(CC)C1: [C-]#CC1CCC(=O)C(CC)C1; 75.7